A relaxed molecule: calculated positions (Å); atoms in the order of the SMILES, hydrogens last

atom	x (Å)	y (Å)	z (Å)
C1	1.689	1.316	3.367
C2	0.970	0.561	2.284
C3	-0.227	1.044	1.750
C4	-0.909	0.338	0.769
C5	-0.405	-0.869	0.287
C6	-1.153	-1.626	-0.779
O7	-1.577	-0.795	-1.848
C8	-0.502	-0.307	-2.608
C9	-1.069	0.677	-3.595
F10	-1.479	1.799	-2.956
F11	-0.090	1.040	-4.465
C12	0.792	-1.349	0.806
C13	1.469	-0.644	1.798
H14	1.342	1.002	4.352
H15	2.761	1.138	3.323
H16	1.515	2.387	3.280
H17	-0.625	1.985	2.107
H18	-1.827	0.732	0.353
H19	-2.069	-2.054	-0.375
H20	-0.532	-2.445	-1.161
H21	-0.008	-1.114	-3.158
H22	0.239	0.210	-1.989
H23	-1.913	0.282	-4.159
H24	1.205	-2.277	0.431
H25	2.402	-1.030	2.187

SMILES: Cc1ccc(COCC(F)F)cc1